Bond dissociation enthalpy by substituent (calculated, isolated molecules, 298.15 K, ±2 kJ/mol)

| substituent | molecule | product | bond dissociation enthalpy (kJ/mol) |
| --- | --- | --- | --- |
| tert-butyl | CC(CN(C)C)C(C)(C)C | C[C](CN(C)C)C(C)(C)C + [H] | 399.5 |
| methylthio | CSC(C)CN(C)C | CS[C](C)CN(C)C + [H] | 380.0 |
| amino | CC(N)CN(C)C | C[C](N)CN(C)C + [H] | 375.6 |
| mercapto | CC(S)CN(C)C | C[C](S)CN(C)C + [H] | 381.6 |
| dimethoxyphosphoryloxy | COP(=O)(OC)OC(C)CN(C)C | COP(=O)(OC)O[C](C)CN(C)C + [H] | 412.3 |

| substituent | molecule | product | bond dissociation enthalpy (kJ/mol) |
| --- | --- | --- | --- |
| propynyl | C=CC(C#CC)SC#N | C=C[CH]C#CC + N#C[S] | 200.6 |
| 4-fluorophenyl | C=CC(SC#N)c1ccc(F)cc1 | C=C[CH]c1ccc(F)cc1 + N#C[S] | 205.9 |
| 2-thienyl | C=CC(SC#N)c1cccs1 | C=C[CH]c1cccs1 + N#C[S] | 202.4 |
| trifluoromethoxy | C=CC(OC(F)(F)F)SC#N | C=C[CH]OC(F)(F)F + N#C[S] | 216.1 |
| carbamoyl | C=CC(SC#N)C(N)=O | C=C[CH]C(N)=O + N#C[S] | 217.7 |